Calculated proton affinities (gas phase, 298.15 K, machine-learned potential, ±0.5 kcal/mol):

**CC(C)COC(=O)CF**

ion formed	atom	proton affinity (kcal/mol)
CC(C)COC(=[OH+])CF	O	197.4
CC(C)C[OH+]C(=O)CF	O	179.4

**OCc1ccncc1O**

ion formed	atom	proton affinity (kcal/mol)
OCc1cc[nH+]cc1O	N	227.1
Oc1cnccc1C[OH2+]	O	190.5

**FC(F)(F)c1cnon1**

ion formed	atom	proton affinity (kcal/mol)
FC(F)(F)c1c[nH+]on1	N	175.1
FC(F)(F)c1cno[nH+]1	N	174.5

**O=CN1CC1**

ion formed	atom	proton affinity (kcal/mol)
[OH+]=CN1CC1	O	204.7

**C=CCCN=C=O**

ion formed	atom	proton affinity (kcal/mol)
C=CCC[NH+]=C=O	N	190.9
C=CCCN=C=[OH+]	O	177.0